## Isomers (calculated, gas phase, 298.15 K, machine-learned potential, ±0.8 kJ/mol)

### C8H14OS

isomer: ΔH relative to the lowest isomer listed (kJ/mol)
CS[C@H]1C[C@@H]1/C=C/CCO: 8
CS[C@H]1C[C@H]1/C=C\CCO: 8
CS[C@H]1C[C@@H]1/C=C\CCO: 3
CS[C@H]1C[C@H]1/C=C/CCO: 0

### C6H12N2

C=CCN(C)/C=C\N: 32
C=CCN/C=C\CN: 20
C=CN[C@H](C=C)CN: 9
C=C[C@H](N)N/C=C/C: 0

### C9H15Cl

CC(C)(C)/C=C(/Cl)C1CC1: 12
CC(C)(C)/C=C(\Cl)C1CC1: 0

### C7H9NO2

C#CC[C@H]1O[C@H]1NC(C)=O: 3
C#CC[C@H]1O[C@@H]1NC(C)=O: 0